# Enthalpies of isomers (calculated, gas phase, 298.15 K)

## C7H10ClN (±0.8 kJ/mol)

| isomer | ΔH relative to the lowest isomer listed (kJ/mol) |
| --- | --- |
| C=CC/C=C/C=N/CCl | 0 |
| C=CC/C=C\C=N\CCl | 8 |
| C=CC/C=C/C=N\CCl | 10 |
| C=CC/C=C\C=N/CCl | 21 |

## C7H10O5 (±0.9 kJ/mol)

| isomer | ΔH relative to the lowest isomer listed (kJ/mol) |
| --- | --- |
| O=C(O)CCOC(=O)/C=C/CO | 0 |
| O=C(O)CCOC(=O)/C=C\CO | 2 |

## C13H22N4O4S (±4 kJ/mol)

| isomer | ΔH relative to the lowest isomer listed (kJ/mol) |
| --- | --- |
| CC(C)(C)[C@H]1C[C@@H](S(=O)(=O)c2c[nH]c(N)n2)OC[C@H]1/C=N/O | 0 |
| COC[C@H](c1nnns1)[C@]1(NO)CCC[C@H]2CCO[C@]21OC | 174 |